**Proton affinity by substituent (computed, isolated molecules, 298.15 K, ±0.02 eV)**

| substituent | molecule | product | proton affinity (eV) |
| --- | --- | --- | --- |
| trifluoromethyl | CN(C)c1ccnc(C(F)(F)F)n1 | CN(C)c1ccnc(C(F)(F)F)[nH+]1 | 9.405 |
| chloro | CN(C)c1ccnc(Cl)n1 | CN(C)c1ccnc(Cl)[nH+]1 | 9.546 |
| methylsulfonyl | CN(C)c1ccnc(S(C)(=O)=O)n1 | CN(C)c1ccnc(S(C)(=O)=O)[nH+]1 | 9.625 |
| mercapto | CN(C)c1ccnc(S)n1 | CN(C)c1ccnc(S)[nH+]1 | 9.710 |
| H | CN(C)c1ccncn1 | CN(C)c1ccnc[nH+]1 | 9.746 |
| hydroxy | CN(C)c1ccnc(O)n1 | CN(C)c1ccnc(O)[nH+]1 | 9.797 |
| formyl | CN(C)c1ccnc(C=O)n1 | CN(C)c1ccnc(C=O)[nH+]1 | 9.801 |
| amino | CN(C)c1ccnc(N)n1 | CN(C)c1ccnc(N)[nH+]1 | 9.884 |
| vinyl | C=Cc1nccc(N(C)C)n1 | C=Cc1nccc(N(C)C)[nH+]1 | 9.909 |
| methylthio | CSc1nccc(N(C)C)n1 | CSc1nccc(N(C)C)[nH+]1 | 9.912 |
| phenyl | CN(C)c1ccnc(-c2ccccc2)n1 | CN(C)c1ccnc(-c2ccccc2)[nH+]1 | 9.959 |
| hydroxymethyl | CN(C)c1ccnc(CO)n1 | CN(C)c1ccnc(CO)[nH+]1 | 9.985 |
| isopropyl | CC(C)c1nccc(N(C)C)n1 | CC(C)c1nccc(N(C)C)[nH+]1 | 9.989 |
| methoxycarbonyl | COC(=O)c1nccc(N(C)C)n1 | COC(=O)c1nccc(N(C)C)[nH+]1 | 9.999 |
| acetyl | CC(=O)c1nccc(N(C)C)n1 | CC(=O)c1nccc(N(C)C)[nH+]1 | 10.014 |
| cyclopropyl | CN(C)c1ccnc(C2CC2)n1 | CN(C)c1ccnc(C2CC2)[nH+]1 | 10.021 |
| carbamoyl | CN(C)c1ccnc(C(N)=O)n1 | CN(C)c1ccnc(C(N)=O)[nH+]1 | 10.065 |
| dimethylamino | CN(C)c1ccnc(N(C)C)n1 | CN(C)c1ccnc(N(C)C)[nH+]1 | 10.117 |
| benzyl | CN(C)c1ccnc(Cc2ccccc2)n1 | CN(C)c1ccnc(Cc2ccccc2)[nH+]1 | 10.157 |
| acetamido | CC(=O)Nc1nccc(N(C)C)n1 | CC(=O)Nc1nccc(N(C)C)[nH+]1 | 10.268 |